Computed reaction thermochemistry (gas phase, 298.15 K, ±1.7 to 4 kJ/mol)

reaction	type	ΔH (kJ/mol)
C=CC(Cc1ccccc1)NC=CCC(C)=O + [H][H] ⇌ C=CC(Cc1ccccc1)NC=CCC(C)O	hydrogenation of the C=O bond	-46.7
CC(=O)Oc1cccc(CCF)c1 + O[N+](=O)[O-] ⇌ CC(=O)Oc1cc(CCF)ccc1[N+](=O)[O-] + O	nitration of the aromatic ring with nitric acid	-109.9
Brc1cccnn1 + O[N+](=O)[O-] ⇌ O=[N+]([O-])c1ccnnc1Br + O	nitration of the aromatic ring with nitric acid	-81.9
CCCC(N)CS(C)(=O)=O + ClCl ⇌ CS(=O)(=O)CC(N)CCCCl + Cl	chlorination of a saturated carbon	-117.6
CC#CO + C ⇌ C#CO + CC	exchange of groups with methane	23.1